Reaction thermochemistry (calculated, isolated molecules, 298.15 K, from a machine-learned potential, ±3 kJ/mol):

| reaction | reaction enthalpy (kJ/mol) |
| --- | --- |
| CC(=O)c1cccc(NC(=O)CBr)c1 + Cl ⇌ CC(=O)c1cccc(NC(=O)CCl)c1 + Br | 8.2 |
| CC(=O)Nc1ccc(S)cc1 + O[N+](=O)[O-] ⇌ CC(=O)Nc1ccc(S)c([N+](=O)[O-])c1 + O | -114.5 |
| CC(=O)OC1CCCC(F)N1 + C ⇌ CC + O=COC1CCCC(F)N1 | 41.8 |
| N#Cc1cocc1C1CC1 + O ⇌ NC(=O)c1cocc1C1CC1 | -77.4 |
| CS(=O)(=O)COc1cccc(S)c1 + ClCl ⇌ CS(=O)(=O)COc1cccc(S)c1Cl + Cl | -113.8 |
| CC(=O)c1cocc1N(C)C + CN ⇌ CN=C(C)c1cocc1N(C)C + O | -1.8 |
| C#CCNS(=O)(=O)CC(=O)O + ClCl ⇌ C#CCNS(=O)(=O)C(Cl)C(=O)O + Cl | -81.3 |
| O=C(O)c1ccnc(C(=O)O)c1 ⇌ O=C(O)c1ccccn1 + O=C=O | -27.7 |